Reaction energies, computed (isolated molecules, 298.15 K, from a machine-learned potential, ±0.02 eV)

{"reaction": "CC1CC(N)CCC1N + ClCl (chlorine) ⇌ CC1CC(N)CC(Cl)C1N + Cl (hydrogen chloride)", "reaction_enthalpy_ev": -1.397, "delta_g_ev": -1.372}
{"reaction": "CC1CC(N)CCC1N + ClCl (chlorine) ⇌ CC1C(N)CCC(N)C1Cl + Cl (hydrogen chloride)", "reaction_enthalpy_ev": -1.382, "delta_g_ev": -1.354}
{"reaction": "COC(=O)C(C)C + ClCl (chlorine) ⇌ COC(=O)C(C)(C)Cl + Cl (hydrogen chloride)", "reaction_enthalpy_ev": -1.256, "delta_g_ev": -1.213}
{"reaction": "COC(=O)C(C)C + O (water) ⇌ CC(C)C(=O)O + CO (methanol)", "reaction_enthalpy_ev": 0.210, "delta_g_ev": 0.160}
{"reaction": "COC(=O)C(C)C + ClCl (chlorine) ⇌ CC(C)C(=O)OCCl + Cl (hydrogen chloride)", "reaction_enthalpy_ev": -1.167, "delta_g_ev": -1.150}
{"reaction": "COC(=O)C(C)C + C (methane) ⇌ CC (ethane) + CCC(=O)OC", "reaction_enthalpy_ev": 0.150, "delta_g_ev": 0.102}
{"reaction": "C#CCN (aminomethylacetylene) + [H][H] (hydrogen) ⇌ C=CCN", "reaction_enthalpy_ev": -1.775, "delta_g_ev": -1.380}
{"reaction": "C#CCN (aminomethylacetylene) + C (methane) ⇌ C#CC (propyne) + CN (methylamine)", "reaction_enthalpy_ev": 0.119, "delta_g_ev": 0.073}
{"reaction": "C#CCN (aminomethylacetylene) + ClCl (chlorine) ⇌ C#CC(N)Cl + Cl (hydrogen chloride)", "reaction_enthalpy_ev": -1.328, "delta_g_ev": -1.305}
{"reaction": "C#CCN (aminomethylacetylene) + C (methane) ⇌ C#C (acetylene) + CCN (ethylamine)", "reaction_enthalpy_ev": 0.259, "delta_g_ev": 0.263}
{"reaction": "CC#CC(C)=NC + C (methane) ⇌ C#CC (propyne) + CN=C(C)C", "reaction_enthalpy_ev": 0.170, "delta_g_ev": 0.165}
{"reaction": "CC#CC(C)=NC + [H][H] (hydrogen) ⇌ CC#CC(C)NC", "reaction_enthalpy_ev": -0.899, "delta_g_ev": -0.484}
{"reaction": "CC#CC(C)=NC + [H][H] (hydrogen) ⇌ CC=CC(C)=NC", "reaction_enthalpy_ev": -1.829, "delta_g_ev": -1.399}
{"reaction": "BrCC=CCBr + [H][H] (hydrogen) ⇌ BrCCCCBr", "reaction_enthalpy_ev": -1.297, "delta_g_ev": -0.865}
{"reaction": "BrCC=CCBr + BrBr (bromine) ⇌ BrCC(Br)C(Br)CBr", "reaction_enthalpy_ev": -1.251, "delta_g_ev": -0.693}
{"reaction": "BrCC=CCBr + C (methane) ⇌ C=CCBr + CCBr (bromoethane)", "reaction_enthalpy_ev": 0.189, "delta_g_ev": 0.109}
{"reaction": "BrCC=CCBr + N (ammonia) ⇌ NCC=CCBr + Br (hydrogen bromide)", "reaction_enthalpy_ev": 0.222, "delta_g_ev": 0.245}
{"reaction": "O=CCOCC(=O)O + CO (methanol) ⇌ COC(O)COCC(=O)O", "reaction_enthalpy_ev": -0.642, "delta_g_ev": -0.046}
{"reaction": "O=CCOCC(=O)O + OO (hydrogen peroxide) ⇌ O=C(O)COCC(=O)O + O (water)", "reaction_enthalpy_ev": -3.844, "delta_g_ev": -3.735}
{"reaction": "O=CCOCC(=O)O + C (methane) ⇌ CC=O (acetaldehyde) + COCC(=O)O", "reaction_enthalpy_ev": 0.098, "delta_g_ev": 0.014}
{"reaction": "CC(C)N1CCCCC1 + ClCl (chlorine) ⇌ CC(C)N1CCC(Cl)CC1 + Cl (hydrogen chloride)", "reaction_enthalpy_ev": -1.401, "delta_g_ev": -1.381}
{"reaction": "CC(C)N1CCCCC1 + ClCl (chlorine) ⇌ CC(CCl)N1CCCCC1 + Cl (hydrogen chloride)", "reaction_enthalpy_ev": -1.237, "delta_g_ev": -1.224}
{"reaction": "CC(C)N1CCCCC1 + C (methane) ⇌ CC (ethane) + CCN1CCCCC1", "reaction_enthalpy_ev": 0.148, "delta_g_ev": 0.097}
{"reaction": "CS(=O)(=O)CC#CCO + ClCl (chlorine) ⇌ CS(=O)(=O)C(Cl)C#CCO + Cl (hydrogen chloride)", "reaction_enthalpy_ev": -0.980, "delta_g_ev": -0.954}
{"reaction": "CS(=O)(=O)CC#CCO + C (methane) ⇌ C#CCS(C)(=O)=O + CCO (ethanol)", "reaction_enthalpy_ev": 0.197, "delta_g_ev": 0.133}
{"reaction": "CS(=O)(=O)CC#CCO + C (methane) ⇌ C#CCO (hydroxymethylacetylene) + CCS(C)(=O)=O", "reaction_enthalpy_ev": 0.185, "delta_g_ev": 0.116}
{"reaction": "CS(=O)(=O)CC#CCO + ClCl (chlorine) ⇌ CS(=O)(=O)CC#CC(O)Cl + Cl (hydrogen chloride)", "reaction_enthalpy_ev": -1.319, "delta_g_ev": -1.270}
{"reaction": "OCCC#CCF + ClCl (chlorine) ⇌ OC(Cl)CC#CCF + Cl (hydrogen chloride)", "reaction_enthalpy_ev": -1.443, "delta_g_ev": -1.406}
{"reaction": "OCCC#CCF + [H][H] (hydrogen) ⇌ OCCC=CCF", "reaction_enthalpy_ev": -1.795, "delta_g_ev": -1.383}
{"reaction": "OCCC#CCF + C (methane) ⇌ CC#CCCO + CF (fluoromethane)", "reaction_enthalpy_ev": 0.054, "delta_g_ev": -0.004}
{"reaction": "OCCC#CCF ⇌ O=CCC#CCF + [H][H] (hydrogen)", "reaction_enthalpy_ev": 0.848, "delta_g_ev": 0.456}
{"reaction": "O=CC(O)C(O)C1CO1 + [H][H] (hydrogen) ⇌ OCC(O)C(O)C1CO1", "reaction_enthalpy_ev": -0.823, "delta_g_ev": -0.412}
{"reaction": "O=CC(O)C(O)C1CO1 + NO (hydroxylamine) ⇌ ON=CC(O)C(O)C1CO1 + O (water)", "reaction_enthalpy_ev": -0.494, "delta_g_ev": -0.452}
{"reaction": "O=CC(O)C(O)C1CO1 + OO (hydrogen peroxide) ⇌ O=C(O)C(O)C(O)C1CO1 + O (water)", "reaction_enthalpy_ev": -3.778, "delta_g_ev": -3.705}
{"reaction": "O=CC(O)C(O)C1CO1 ⇌ O=CC(O)C(=O)C1CO1 + [H][H] (hydrogen)", "reaction_enthalpy_ev": 0.937, "delta_g_ev": 0.523}
{"reaction": "CP(C)C=CCS + Br (hydrogen bromide) ⇌ CP(C)CC(Br)CS", "reaction_enthalpy_ev": -0.712, "delta_g_ev": -0.223}
{"reaction": "CP(C)C=CCS + O (water) ⇌ CP(C)CC(O)CS", "reaction_enthalpy_ev": -0.514, "delta_g_ev": 0.001}
{"reaction": "CP(C)C=CCS + Cl (hydrogen chloride) ⇌ CP(C)CC(Cl)CS", "reaction_enthalpy_ev": -0.648, "delta_g_ev": -0.161}
{"reaction": "CP(C)C=CCS + [H][H] (hydrogen) ⇌ CP(C)CCCS", "reaction_enthalpy_ev": -1.207, "delta_g_ev": -0.804}
{"reaction": "C#CCCOCP(C)C + C (methane) ⇌ C#CCC (ethylacetylene) + COCP(C)C", "reaction_enthalpy_ev": 0.242, "delta_g_ev": 0.155}
{"reaction": "C#CCCOCP(C)C + ClCl (chlorine) ⇌ C#CCCOCP(C)CCl + Cl (hydrogen chloride)", "reaction_enthalpy_ev": -1.137, "delta_g_ev": -1.104}
{"reaction": "C#CCCOCP(C)C + ClCl (chlorine) ⇌ C#CCC(Cl)OCP(C)C + Cl (hydrogen chloride)", "reaction_enthalpy_ev": -1.476, "delta_g_ev": -1.425}
{"reaction": "C#CCCOCP(C)C + [H][H] (hydrogen) ⇌ C=CCCOCP(C)C", "reaction_enthalpy_ev": -1.729, "delta_g_ev": -1.346}